Geometry (calculated, isolated molecules, Å, at the energy minimum)

C=C[C@H]1CC[C@H]2CN(/C=N/c3ccccn3)CC[C@@H]21, C16H21N3:

40
C=C[C@H]1CC[C@H]2CN(/C=N/c3ccccn3)CC[C@@H]21
C -0.051 0.414 -1.502
C 1.709 1.116 3.229
C 2.831 1.924 3.462
H -0.989 -1.850 -0.178
H -2.988 -3.664 -4.362
H -2.843 0.530 0.296
C -0.853 -1.285 -2.965
C 0.324 0.905 -2.897
C -1.990 -0.096 0.578
C -0.338 1.448 -0.429
H 0.738 -0.247 -1.124
C -0.081 0.675 1.874
N 1.041 1.295 2.014
H 1.374 1.180 -2.978
H -2.674 -1.706 -0.688
H 1.620 -0.678 5.940
H -2.725 -1.265 -4.111
H 0.542 2.015 -0.139
H 4.399 2.391 4.845
H -1.420 -3.950 -3.426
C -1.286 -0.439 -1.768
C 3.531 1.778 4.645
H 0.815 -0.745 -4.273
H -2.085 0.239 -2.106
H -0.265 1.792 -3.141
C -2.141 -3.252 -3.832
H -0.680 0.078 -4.659
H -2.221 -0.560 1.535
N 1.297 0.201 4.114
H -0.174 -2.062 -2.600
H -1.111 2.140 -0.779
H 3.618 0.676 6.507
C -1.755 -1.144 -0.511
N -0.828 0.758 0.757
C 1.985 0.074 5.251
C 3.103 0.830 5.571
H -0.502 0.051 2.661
H 3.119 2.641 2.708
C -0.060 -0.270 -3.832
C -1.984 -1.937 -3.687

Rotational constants (GHz): 0.998, 0.146, 0.139

C=C[C@H]1CC[C@H]2CN(/C=N\c3ccccn3)CC[C@H]21, C16H21N3:

40
C=C[C@H]1CC[C@H]2CN(/C=N\c3ccccn3)CC[C@H]21
H -2.158 -1.017 -5.261
C -0.874 -1.443 3.084
N 1.007 1.182 -2.859
C -0.336 0.759 1.915
C 0.142 0.115 -3.048
H 2.166 0.238 0.442
C 0.877 2.544 0.551
H 1.183 2.098 2.612
C 1.137 1.827 -1.757
H -0.482 -2.799 -1.745
H -0.688 0.959 -4.839
H 2.004 2.481 -1.687
C -1.498 -0.993 -4.405
H 0.205 3.362 0.832
H -0.270 -0.581 0.209
H -1.619 2.121 -0.133
C -0.694 0.106 -4.177
C -0.896 0.223 0.596
H 2.994 0.762 1.900
C 0.966 1.542 1.695
H -1.091 1.384 2.401
C -0.694 -2.753 2.923
H 2.163 -1.190 2.979
H 1.317 -1.607 1.502
C 2.030 0.446 1.504
C -1.439 -2.071 -3.523
N 0.364 1.908 -0.647
H -1.840 -1.094 3.437
H -1.894 -0.189 0.753
C 0.142 -0.371 2.843
H -2.042 -2.955 -3.666
H 0.354 0.100 3.811
H -1.324 0.943 -1.408
C 1.480 -0.807 2.224
H -1.491 -3.452 3.134
C -0.566 -1.981 -2.451
N 0.212 -0.921 -2.202
C -0.950 1.317 -0.461
H 1.856 2.971 0.334
H 0.247 -3.165 2.586

Rotational constants (GHz): 0.605, 0.283, 0.221

C=C[C@H]1CC[C@H]2CN(/C=N\c3ccccn3)CC[C@@H]21, C16H21N3:

40
C=C[C@H]1CC[C@H]2CN(/C=N\c3ccccn3)CC[C@@H]21
H 0.525 -0.515 -3.980
H -0.607 -0.409 0.655
H 3.658 -0.324 -0.004
C 0.649 1.259 0.164
C -1.802 -0.974 -1.895
C 2.021 0.440 2.767
H 0.771 1.591 1.188
H 1.447 2.417 5.455
C 0.150 0.858 4.722
H 0.807 -2.187 -3.522
C -1.281 -1.510 -3.254
H -0.732 0.862 -2.119
H -0.845 -0.760 3.724
C -4.203 -0.686 -1.245
H 2.723 -0.493 -1.837
H 1.766 0.925 -2.297
C 0.568 -0.801 -1.844
C 2.834 0.099 0.567
H -4.142 -1.498 -0.532
H -1.496 1.060 0.229
C 1.804 0.054 -1.631
H -5.152 -0.178 -1.342
H -1.544 -2.558 -3.384
N 3.013 0.171 1.835
H -0.616 0.983 5.472
C -3.147 -0.334 -1.977
H 0.602 2.151 -0.470
C 0.025 -0.114 3.743
C -0.686 -0.022 -1.465
N 1.826 0.504 -0.245
C 0.255 -1.287 -3.257
H 3.163 2.008 3.685
H -3.241 0.484 -2.687
H -1.844 -1.793 -1.170
C 2.250 1.434 3.731
C -0.631 0.446 -0.024
C 1.297 1.650 4.708
H 0.640 -1.661 -1.169
N 0.925 -0.331 2.778
H -1.750 -0.962 -4.071

Rotational constants (GHz): 0.678, 0.227, 0.182